**Calculated vibrations (gas phase, harmonic)**

Nc1cc(CF)ccc1OC[C@H](C[N+](=O)[O-])OCCCC1CCC1, C17H25FN2O4:

Frequencies (harmonic, cm-1): 4, 14, 20, 22, 32, 44, 51, 65, 81, 87, 97, 114, 134, 144, 148, 189, 198, 206, 245, 265, 290, 306, 341, 351, 358, 378, 402, 420, 442, 452, 464, 492, 511, 541, 546, 596, 631, 635, 657, 662, 741, 743, 764, 769, 772, 792, 806, 815, 881, 891, 898, 913, 923, 935, 938, 947, 951, 959, 975, 989, 1002, 1016, 1032, 1044, 1067, 1090, 1115, 1124, 1128, 1141, 1158, 1162, 1172, 1175, 1200, 1205, 1213, 1221, 1255, 1260, 1261, 1265, 1272, 1272, 1284, 1284, 1302, 1320, 1324, 1329, 1330, 1337, 1356, 1382, 1386, 1398, 1409, 1412, 1416, 1420, 1436, 1478, 1480, 1484, 1484, 1490, 1502, 1508, 1517, 1518, 1521, 1563, 1610, 1640, 1657, 1672, 3012, 3014, 3017, 3026, 3031, 3040, 3051, 3054, 3057, 3061, 3069, 3071, 3073, 3100, 3102, 3111, 3114, 3117, 3132, 3166, 3179, 3187, 3211, 3561, 3668
Zero-point energy: 1084.8 kJ/mol
Entropy at 298.15 K (vibrations below 60 cm^-1 counted as 60): 703.5 J/(mol K)
Rotational constants (GHz): 0.630, 0.081, 0.076

Nc1cc(CNc2cnccc2NO)n(C(F)(F)F)c1, C11H12F3N5O:

Frequencies (harmonic, cm-1): 20, 27, 44, 63, 90, 102, 130, 137, 183, 191, 208, 237, 259, 275, 286, 319, 333, 356, 369, 400, 436, 447, 484, 520, 565, 576, 594, 612, 625, 628, 639, 677, 696, 700, 742, 756, 759, 790, 808, 823, 844, 882, 913, 940, 974, 1006, 1012, 1054, 1058, 1078, 1116, 1117, 1182, 1189, 1198, 1209, 1237, 1244, 1270, 1290, 1292, 1339, 1355, 1374, 1388, 1400, 1429, 1456, 1473, 1485, 1493, 1517, 1546, 1574, 1631, 1651, 1653, 1680, 3004, 3087, 3176, 3184, 3233, 3243, 3285, 3474, 3520, 3550, 3646, 3826
Zero-point energy: 632.1 kJ/mol
Entropy at 298.15 K (vibrations below 60 cm^-1 counted as 60): 571.3 J/(mol K)
Rotational constants (GHz): 0.590, 0.187, 0.171

Nc1cc(CO)c(Br)[nH]1, C5H7BrN2O:

Frequencies (harmonic, cm-1): 37, 83, 122, 164, 169, 234, 261, 303, 375, 408, 480, 487, 602, 645, 689, 774, 801, 816, 967, 1024, 1030, 1080, 1170, 1187, 1202, 1243, 1340, 1361, 1424, 1443, 1458, 1516, 1558, 1628, 1668, 3035, 3105, 3248, 3524, 3617, 3676, 3836
Zero-point energy: 321.7 kJ/mol
Entropy at 298.15 K (vibrations below 60 cm^-1 counted as 60): 415.4 J/(mol K)
Rotational constants (GHz): 1.337, 0.849, 0.538

Nc1cc(CS[C@]23CCCC[C@H]2CCCCNC3)nnn1, C15H25N5S:

Frequencies (harmonic, cm-1): 19, 35, 51, 86, 107, 111, 163, 164, 180, 191, 207, 238, 244, 293, 296, 313, 319, 342, 347, 380, 383, 405, 417, 425, 433, 453, 469, 491, 504, 545, 560, 574, 601, 656, 670, 728, 753, 785, 791, 797, 813, 824, 847, 857, 872, 875, 882, 901, 922, 946, 958, 972, 990, 992, 1018, 1028, 1041, 1051, 1061, 1083, 1093, 1105, 1115, 1140, 1145, 1159, 1167, 1181, 1185, 1189, 1214, 1224, 1249, 1255, 1275, 1285, 1298, 1300, 1305, 1331, 1342, 1354, 1367, 1378, 1382, 1388, 1393, 1397, 1400, 1406, 1412, 1422, 1456, 1468, 1477, 1480, 1488, 1492, 1494, 1498, 1503, 1509, 1511, 1516, 1573, 1624, 1662, 2951, 3010, 3024, 3026, 3028, 3030, 3033, 3034, 3044, 3050, 3053, 3062, 3065, 3069, 3071, 3073, 3079, 3087, 3090, 3135, 3136, 3191, 3565, 3593, 3719
Zero-point energy: 1054.4 kJ/mol
Entropy at 298.15 K (vibrations below 60 cm^-1 counted as 60): 585.6 J/(mol K)
Rotational constants (GHz): 0.387, 0.255, 0.219

Nc1cc(Cc2nccc(B(O)O)n2)nc2nnccc12, C12H11BN6O2:

Frequencies (harmonic, cm-1): 12, 16, 43, 69, 96, 121, 136, 154, 177, 206, 225, 282, 295, 315, 338, 351, 413, 424, 442, 463, 502, 513, 531, 539, 546, 559, 574, 596, 618, 668, 684, 696, 707, 719, 762, 785, 825, 843, 848, 876, 884, 892, 927, 964, 977, 988, 1010, 1013, 1027, 1063, 1065, 1091, 1104, 1116, 1159, 1173, 1186, 1206, 1222, 1232, 1286, 1298, 1333, 1372, 1389, 1412, 1428, 1439, 1454, 1472, 1475, 1486, 1538, 1575, 1591, 1625, 1629, 1656, 1680, 3075, 3156, 3173, 3183, 3187, 3212, 3217, 3582, 3688, 3761, 3857
Zero-point energy: 625.0 kJ/mol
Entropy at 298.15 K (vibrations below 60 cm^-1 counted as 60): 555.7 J/(mol K)
Rotational constants (GHz): 0.563, 0.163, 0.142

Nc1cc(Cl)cc(Cc2cccnc2)c1OC(F)(F)F, C13H10ClF3N2O:

Frequencies (harmonic, cm-1): 11, 27, 31, 48, 52, 109, 153, 168, 187, 210, 230, 263, 272, 297, 314, 347, 385, 404, 451, 454, 464, 515, 522, 545, 564, 578, 594, 608, 636, 642, 663, 687, 726, 752, 799, 812, 835, 859, 869, 898, 934, 941, 948, 972, 1004, 1039, 1045, 1061, 1104, 1134, 1146, 1183, 1192, 1214, 1227, 1246, 1256, 1266, 1280, 1302, 1326, 1328, 1365, 1377, 1460, 1473, 1493, 1514, 1524, 1622, 1632, 1640, 1646, 1676, 3060, 3121, 3154, 3172, 3177, 3200, 3207, 3208, 3599, 3708
Zero-point energy: 563.2 kJ/mol
Entropy at 298.15 K (vibrations below 60 cm^-1 counted as 60): 559.8 J/(mol K)
Rotational constants (GHz): 0.360, 0.255, 0.174